# Conformers, computed (gas phase, atoms numbered as in the SMILES, hydrogens last, ±0.1 kcal/mol)

## CO/C(CC#N)=N\CC(C)(C)C

conformer	shape	energy above the lowest (kcal/mol)
1	C1-O2-C3-C4 -9°; O2-C3-C4-C5 -66°; C3-N7-C8-C9 -175°; N7-C8-C9-C10 -61°	0.00
2	C1-O2-C3-C4 1°; O2-C3-C4-C5 69°; C3-N7-C8-C9 -170°; N7-C8-C9-C10 60°	0.09
3	C1-O2-C3-C4 -16°; O2-C3-C4-C5 -65°; C3-N7-C8-C9 106°; N7-C8-C9-C10 60°	0.40
4	C1-O2-C3-C4 -15°; O2-C3-C4-C5 -65°; C3-N7-C8-C9 -110°; N7-C8-C9-C10 63°	0.69
5	C1-O2-C3-C4 -1°; O2-C3-C4-C5 180°; C3-N7-C8-C9 180°; N7-C8-C9-C10 -60°	1.44

## CO/C(CC#N)=N\CC1CCC1

conformer	shape	energy above the lowest (kcal/mol)
1	C1-O2-C3-C4 -5°; O2-C3-C4-C5 -69°; C3-N7-C8-C9 176°; N7-C8-C9-C10 52°	0.00
2	C1-O2-C3-C4 -20°; O2-C3-C4-C5 -63°; C3-N7-C8-C9 100°; N7-C8-C9-C10 -177°	0.05
3	C1-O2-C3-C4 5°; O2-C3-C4-C5 68°; C3-N7-C8-C9 -175°; N7-C8-C9-C10 68°	0.29
4	C1-O2-C3-C4 -17°; O2-C3-C4-C5 -64°; C3-N7-C8-C9 85°; N7-C8-C9-C10 63°	0.29
5	C1-O2-C3-C4 -4°; O2-C3-C4-C5 -69°; C3-N7-C8-C9 176°; N7-C8-C9-C10 174°	0.31

## CO/C(CC#N)=N/CCC(C)=O

conformer	shape	energy above the lowest (kcal/mol)
1	C1-O2-C3-C4 -179°; O2-C3-C4-C5 110°; C3-N7-C8-C9 -121°; N7-C8-C9-C10 71°; C8-C9-C10-C11 -163°	0.00
2	C1-O2-C3-C4 179°; O2-C3-C4-C5 5°; C3-N7-C8-C9 -121°; N7-C8-C9-C10 72°; C8-C9-C10-C11 -164°	1.46
3	C1-O2-C3-C4 180°; O2-C3-C4-C5 -116°; C3-N7-C8-C9 -108°; N7-C8-C9-C10 -178°; C8-C9-C10-C11 -175°	2.05

## CO/C(CC#N)=N\CCC(C)=O

conformer	shape	energy above the lowest (kcal/mol)
1	C1-O2-C3-C4 -27°; O2-C3-C4-C5 -58°; C3-N7-C8-C9 -88°; N7-C8-C9-C10 68°; C8-C9-C10-C11 84°	0.00
2	C1-O2-C3-C4 -40°; O2-C3-C4-C5 -51°; C3-N7-C8-C9 -122°; N7-C8-C9-C10 67°; C8-C9-C10-C11 -167°	0.29
3	C1-O2-C3-C4 -14°; O2-C3-C4-C5 -64°; C3-N7-C8-C9 -164°; N7-C8-C9-C10 67°; C8-C9-C10-C11 -159°	0.98
4	C1-O2-C3-C4 -5°; O2-C3-C4-C5 -66°; C3-N7-C8-C9 -179°; N7-C8-C9-C10 64°; C8-C9-C10-C11 -123°	1.42

## CO/C(CC#N)=N/CCc1ccccc1

conformer	shape	energy above the lowest (kcal/mol)
1	C1-O2-C3-C4 -179°; O2-C3-C4-C5 107°; C3-N7-C8-C9 -103°; N7-C8-C9-C10 69°; C8-C9-C10-C11 -89°	0.00
2	C1-O2-C3-C4 -180°; O2-C3-C4-C5 -116°; C3-N7-C8-C9 -110°; N7-C8-C9-C10 179°; C8-C9-C10-C11 -94°	1.42
3	C1-O2-C3-C4 177°; O2-C3-C4-C5 -104°; C3-N7-C8-C9 -137°; N7-C8-C9-C10 60°; C8-C9-C10-C11 75°	2.26